**Calculated bond dissociation enthalpies (isolated molecules, 298.15 K, machine-learned potential, ±1.8 kJ/mol)**

BCC(=O)O:

bond: radicals formed, bond dissociation enthalpy (kJ/mol)
- O-H: BCC([O])=O + [H], 458
- C-O: BC[C]=O + [OH], 457
- B-H: [BH]CC(=O)O + [H], 440
- C-B: [BH2] + [CH2]C(=O)O, 422
- C-H: B[CH]C(=O)O + [H], 391
- C-C: B[CH2] + O=[C]O, 357

SCC#CCS:

- C-C: [CH2]S + [C]#CCS, 489
- S-H: [S]CC#CCS + [H], 367
- C-H: S[CH]C#CCS + [H], 349
- C-S: [SH] + [CH2]C#CCS, 257

CCCC(C)C#N:

- C-C: C[CH]CCC + [C]#N, 502
- C-H: [CH2]C(C#N)CCC + [H], 431
- C-H: [CH2]CCC(C)C#N + [H], 425
- C-H: CC[CH]C(C)C#N + [H], 420
- C-H: C[CH]CC(C)C#N + [H], 414
- C-C: [CH2]C + [CH2]C(C)C#N, 379
- C-H: CCC[C](C)C#N + [H], 377
- C-C: [CH3] + [CH2]CC(C)C#N, 376
- C-C: CCC[CH]C#N + [CH3], 345
- C-C: [CH2]CC + C[CH]C#N, 342

CCCOCCN:

- C-H: [CH2]CCOCCN + [H], 425
- N-H: CCCOCC[NH] + [H], 421
- C-H: C[CH]COCCN + [H], 418
- C-H: CC[CH]OCCN + [H], 400
- C-H: CCCO[CH]CN + [H], 399
- C-H: CCCOC[CH]N + [H], 385
- C-C: [CH3] + [CH2]COCCN, 378
- C-N: [CH2]COCCC + [NH2], 365
- C-O: CCC[O] + [CH2]CN, 364
- C-C: [CH2]C + [CH2]OCCN, 362
- C-O: [CH2]CC + NCC[O], 361
- C-C: [CH2]OCCC + [CH2]N, 336

CC1OC1N:

- C-H: CC1O[C]1N + [H], 434
- C-H: C[C]1OC1N + [H], 419
- N-H: CC1OC1[NH] + [H], 418
- C-H: [CH2]C1OC1N + [H], 417
- C-N: CC1[CH]O1 + [NH2], 407
- C-C: [CH3] + NC1[CH]O1, 395

C1CN1:

- C-H: [CH]1CN1 + [H], 439
- N-H: C1C[N]1 + [H], 392

CC(C)(Cl)CCN:

- C-H: [CH2]C(C)(Cl)CCN + [H], 426
- N-H: CC(C)(Cl)CC[NH] + [H], 415
- C-H: CC(C)(Cl)[CH]CN + [H], 412
- C-H: CC(C)(Cl)C[CH]N + [H], 379
- C-C: C[C](C)Cl + [CH2]CN, 363
- C-C: [CH3] + C[C](Cl)CCN, 362
- C-Cl: C[C](C)CCN + [Cl], 356
- C-N: [CH2]CC(C)(C)Cl + [NH2], 355
- C-C: [CH2]C(C)(C)Cl + [CH2]N, 340

C=C=CCC=C:

- C-H: [CH]=CCC=C=C + [H], 465
- C-H: C=[C]CC=C=C + [H], 452
- C-H: [CH]=C=CCC=C + [H], 377
- C-H: C=C=[C]CC=C + [H], 369
- C-C: [CH2]C=C=C + [CH]=C, 366
- C-H: C=C=C[CH]C=C + [H], 320
- C-C: [CH]=C=C + [CH2]C=C, 271